Computed positions (Å), displacements from the relaxed shape (Å), forces (meV/Å, ±9) and work on the way back, half of force times distance (meV), a distorted molecule. Atoms in the order of the SMILES, hydrogens last

**C#C[C@@H]1CC[C@H](c2ccc([N+](=O)[O-])cc2)CC1**

atom x y z dx dy dz Fx Fy Fz work
C1 3.464 2.266 -0.272 -0.095 -0.015 -0.089 858 79 -564 16
C2 2.734 2.378 0.660 0.036 0.064 -0.002 -2380 -165 2253 50
C3 1.658 2.358 1.728 0.023 0.025 0.056 623 845 -2104 41
C4 1.585 0.965 2.354 0.086 0.003 0.004 -2494 1520 -776 107
C5 0.981 -0.003 1.408 -0.018 0.093 0.033 -584 -4793 -373 224
C6 -0.449 0.248 0.744 -0.113 -0.066 -0.001 7709 3849 -2537 561
C7 -0.774 -0.636 -0.285 0.071 0.096 -0.072 -5924 -4808 1522 496
C8 -0.126 -0.935 -1.417 -0.014 0.138 -0.062 -2636 -3212 -1145 168
C9 -0.577 -1.976 -2.293 -0.004 0.057 -0.052 -3926 490 4684 100
C10 -1.771 -2.685 -1.956 0.013 -0.031 0.017 1489 1447 -2254 32
N11 -2.307 -3.766 -2.936 -0.025 -0.095 -0.030 7356 2814 -1472 204
O12 -3.308 -4.233 -2.623 0.043 -0.029 0.024 -4310 -2644 163 52
O13 -1.504 -4.072 -3.932 0.094 -0.147 -0.045 -2801 709 2759 246
C14 -2.595 -2.268 -0.908 -0.055 0.075 -0.051 -1562 -2527 1833 99
C15 -2.106 -1.418 0.073 -0.048 -0.040 0.054 4975 822 -6136 302
C16 -0.278 1.608 -0.015 -0.067 -0.077 -0.085 1112 2256 2140 215
C17 0.297 2.803 1.029 0.004 0.065 -0.019 -1815 -12426 5531 460
H18 4.272 2.277 -0.921 -0.053 0.011 -0.004 701 -81 -914 17
H19 1.956 3.134 2.446 0.045 0.062 0.020 -270 -295 77 14
H20 0.887 1.012 3.139 0.096 -0.051 -0.037 -1044 505 1419 89
H21 2.455 0.678 2.834 -0.002 0.014 0.058 2032 -759 284 -1
H22 0.925 -1.122 1.839 0.039 -0.067 -0.046 -163 2368 -45 81
H23 1.705 -0.280 0.664 -0.037 -0.041 0.077 238 525 -1110 58
H24 -1.081 0.454 1.444 -0.010 0.047 -0.109 -4210 322 4122 196
H25 0.788 -0.611 -1.627 -0.042 -0.029 -0.071 3575 1923 -800 75
H26 -0.032 -2.238 -3.072 -0.013 0.067 0.053 2272 -1199 -3464 147
H27 -3.527 -2.952 -0.729 -0.049 -0.103 -0.041 1601 1706 -335 120
H28 -2.527 -1.069 0.901 0.109 0.054 0.004 -2172 826 3226 90
H29 0.460 1.507 -0.791 -0.025 -0.106 -0.023 285 -109 -350 -6
H30 -1.210 1.943 -0.475 -0.033 -0.039 -0.136 5 10 186 13
H31 -0.471 2.796 1.860 -0.040 -0.066 0.002 701 446 -842 30
H32 0.353 3.598 0.605 -0.040 -0.104 0.056 758 9553 -4979 651

Sum of the work: 4946 meV. Energy above the relaxed shape: 4898 meV